Dissociation curves of [Br-] and O=CC=O, Br···C, calculated (gas phase, molecules kept rigid in the shapes that they have in contact, zero with the same shapes far apart, ±0.1 kcal/mol)

distance (Å),energy (kcal/mol)
2.43,-15.1
2.63,-19.5
2.83,-20.7
3.03,-19.9
3.23,-18.4
3.53,-15.7
3.83,-13.1
4.33,-9.7
4.83,-7.3
5.83,-4.3
6.83,-2.8
8.83,-1.6